## Bond lengths and angles (computed, gas phase, atoms numbered as in the SMILES, hydrogens last)

### CP(C)CC(=O)CC1CC1

bond: length (Å)
C1-P2: 1.835
P2-C3: 1.833
P2-C4: 1.860
C4-C5: 1.506
C5=O6: 1.212
C5-C7: 1.514
C7-C8: 1.500
C8-C9: 1.501
C9-C10: 1.506
C10-C8: 1.500
C1-H11: 1.091
C1-H12: 1.089
C1-H13: 1.089
C3-H14: 1.091
C3-H15: 1.089
C3-H16: 1.090
C4-H17: 1.090
C4-H18: 1.092
C7-H19: 1.094
C7-H20: 1.096
C8-H21: 1.080
C9-H22: 1.079
C9-H23: 1.080
C10-H24: 1.081
C10-H25: 1.079

angle: value (degrees)
C1-P2-C3: 99.7
C1-P2-C4: 98.1
C3-P2-C4: 98.8
P2-C4-C5: 109.1
C4-C5-O6: 121.4
C4-C5-C7: 116.3
O6-C5-C7: 122.3
C5-C7-C8: 113.5
C7-C8-C9: 118.9
C7-C8-C10: 118.5
C9-C8-C10: 60.3
C8-C9-C10: 59.8
C9-C10-C8: 59.9

### CP(C)CC(=O)CC=O

bond: length (Å)
C1-P2: 1.833
P2-C3: 1.834
P2-C4: 1.862
C4-C5: 1.499
C5=O6: 1.211
C5-C7: 1.525
C7-C8: 1.510
C8=O9: 1.206
C1-H10: 1.091
C1-H11: 1.089
C1-H12: 1.089
C3-H13: 1.090
C3-H14: 1.089
C3-H15: 1.091
C4-H16: 1.090
C4-H17: 1.092
C7-H18: 1.087
C7-H19: 1.089
C8-H20: 1.102

angle: value (degrees)
C1-P2-C3: 99.8
C1-P2-C4: 98.7
C3-P2-C4: 97.8
P2-C4-C5: 109.4
C4-C5-O6: 122.8
C4-C5-C7: 116.0
O6-C5-C7: 121.2
C5-C7-C8: 107.7
C7-C8-O9: 123.3

### CP(C)CC(=O)CCC#N

bond: length (Å)
C1-P2: 1.831
P2-C3: 1.838
P2-C4: 1.869
C4-C5: 1.497
C5=O6: 1.214
C5-C7: 1.518
C7-C8: 1.525
C8-C9: 1.463
C9#N10: 1.156
C1-H11: 1.089
C1-H12: 1.089
C1-H13: 1.090
C3-H14: 1.090
C3-H15: 1.090
C3-H16: 1.090
C4-H17: 1.091
C4-H18: 1.090
C7-H19: 1.093
C7-H20: 1.090
C8-H21: 1.088
C8-H22: 1.089

angle: value (degrees)
C1-P2-C3: 99.3
C1-P2-C4: 100.6
C3-P2-C4: 102.2
P2-C4-C5: 114.5
C4-C5-O6: 122.4
C4-C5-C7: 117.0
O6-C5-C7: 120.7
C5-C7-C8: 112.3
C7-C8-C9: 111.3
C8-C9-N10: 177.5

### CP(C)CC(=O)CO

bond: length (Å)
C1-P2: 1.839
P2-C3: 1.832
P2-C4: 1.868
C4-C5: 1.493
C5=O6: 1.217
C5-C7: 1.513
C7-O8: 1.396
C1-H9: 1.090
C1-H10: 1.090
C1-H11: 1.091
C3-H12: 1.089
C3-H13: 1.089
C3-H14: 1.090
C4-H15: 1.091
C4-H16: 1.090
C7-H17: 1.097
C7-H18: 1.094
O8-H19: 0.967

angle: value (degrees)
C1-P2-C3: 99.2
C1-P2-C4: 101.7
C3-P2-C4: 100.4
P2-C4-C5: 114.2
C4-C5-O6: 123.3
C4-C5-C7: 117.6
O6-C5-C7: 119.1
C5-C7-O8: 111.5

### CP(C)CC(=O)COc1ccccc1

bond: length (Å)
C1-P2: 1.832
P2-C3: 1.839
P2-C4: 1.867
C4-C5: 1.495
C5=O6: 1.214
C5-C7: 1.527
C7-O8: 1.410
O8-C9: 1.368
C9:C10: 1.395
C10:C11: 1.385
C11:C12: 1.394
C12:C13: 1.386
C13:C14: 1.395
C14:C9: 1.391
C1-H15: 1.090
C1-H16: 1.089
C1-H17: 1.090
C3-H18: 1.091
C3-H19: 1.089
C3-H20: 1.090
C4-H21: 1.088
C4-H22: 1.090
C7-H23: 1.089
C7-H24: 1.091
C10-H25: 1.081
C11-H26: 1.081
C12-H27: 1.080
C13-H28: 1.081
C14-H29: 1.080

angle: value (degrees)
C1-P2-C3: 99.4
C1-P2-C4: 100.5
C3-P2-C4: 102.0
P2-C4-C5: 113.9
C4-C5-O6: 122.8
C4-C5-C7: 119.3
O6-C5-C7: 117.7
C5-C7-O8: 115.3
C7-O8-C9: 117.2
O8-C9-C10: 115.4
O8-C9-C14: 124.3
C10-C9-C14: 120.3
C9-C10-C11: 119.8
C10-C11-C12: 120.5

### CP(C)CC(=O)Cc1cccs1

bond: length (Å)
C1-P2: 1.834
P2-C3: 1.834
P2-C4: 1.859
C4-C5: 1.504
C5=O6: 1.212
C5-C7: 1.526
C7-C8: 1.495
C8:C9: 1.367
C9:C10: 1.423
C10:C11: 1.365
C11:S12: 1.713
S12:C8: 1.722
C1-H13: 1.090
C1-H14: 1.089
C1-H15: 1.091
C3-H16: 1.089
C3-H17: 1.090
C3-H18: 1.091
C4-H19: 1.091
C4-H20: 1.090
C7-H21: 1.093
C7-H22: 1.089
C9-H23: 1.080
C10-H24: 1.079
C11-H25: 1.077

angle: value (degrees)
C1-P2-C3: 99.8
C1-P2-C4: 98.6
C3-P2-C4: 98.0
P2-C4-C5: 110.0
C4-C5-O6: 121.9
C4-C5-C7: 117.5
O6-C5-C7: 120.5
C5-C7-C8: 114.3
C7-C8-C9: 128.1
C7-C8-S12: 121.0
C9-C8-S12: 110.8
C8-C9-C10: 113.0
C9-C10-C11: 112.4
C10-C11-S12: 111.5